# Enthalpies of homolysis, computed (isolated molecules, 298.15 K, ±2 kJ/mol)

## CC(=O)CCSC(=O)Cc1ccco1

bond	radicals formed	enthalpy of homolysis (kJ/mol)
C-H	CC(=O)CCSC(=O)Cc1[c]cco1 + hydrogen atom, [H]	505
C-H	CC(=O)CCSC(=O)Cc1c[c]co1 + hydrogen atom, [H]	504
C-H	CC(=O)CCSC(=O)Cc1cc[c]o1 + hydrogen atom, [H]	504
C-C	[CH2]C(=O)SCCC(C)=O + [c]1ccco1	442
C-H	CC(=O)C[CH]SC(=O)Cc1ccco1 + hydrogen atom, [H]	405
C-H	[CH2]C(=O)CCSC(=O)Cc1ccco1 + hydrogen atom, [H]	402
C-H	CC(=O)[CH]CSC(=O)Cc1ccco1 + hydrogen atom, [H]	386
C-C	methyl radical, [CH3] + O=[C]CCSC(=O)Cc1ccco1	353
C-C	acetyl radical, C[C]=O + [CH2]CSC(=O)Cc1ccco1	351
C-H	CC(=O)CCSC(=O)[CH]c1ccco1 + hydrogen atom, [H]	334
C-C	[CH2]C(C)=O + [CH2]SC(=O)Cc1ccco1	329
C-S	CC(=O)CC[S] + O=[C]Cc1ccco1	322
C-S	[CH2]CC(C)=O + O=C([S])Cc1ccco1	319
C-C	CC(=O)CCS[C]=O + [CH2]c1ccco1	281

## CC(=O)CSC(=O)CS(C)(=O)=O

bond	radicals formed	enthalpy of homolysis (kJ/mol)
C-H	[CH2]S(=O)(=O)CC(=O)SCC(C)=O + hydrogen atom, [H]	439
C-H	CC(=O)CSC(=O)[CH]S(C)(=O)=O + hydrogen atom, [H]	414
C-H	[CH2]C(=O)CSC(=O)CS(C)(=O)=O + hydrogen atom, [H]	407
C-H	CC(=O)[CH]SC(=O)CS(C)(=O)=O + hydrogen atom, [H]	389
C-C	methyl radical, [CH3] + CS(=O)(=O)CC(=O)SC[C]=O	360
C-C	CC(=O)CS[C]=O + [CH2]S(C)(=O)=O	357
C-S	CC(=O)C[S] + CS(=O)(=O)C[C]=O	329
C-C	acetyl radical, C[C]=O + [CH2]SC(=O)CS(C)(=O)=O	325
C-S	CC(=O)CSC(=O)C[S](=O)=O + methyl radical, [CH3]	310
C-S	[CH2]C(C)=O + CS(=O)(=O)CC(=O)[S]	305
C-S	[CH2]C(=O)SCC(C)=O + C[S](=O)=O	272

## CC(=O)CSC(=O)CS(C)=O

bond	radicals formed	enthalpy of homolysis (kJ/mol)
C-H	[CH2]S(=O)CC(=O)SCC(C)=O + hydrogen atom, [H]	428
C-H	[CH2]C(=O)CSC(=O)CS(C)=O + hydrogen atom, [H]	403
C-H	CC(=O)CSC(=O)[CH]S(C)=O + hydrogen atom, [H]	396
C-H	CC(=O)[CH]SC(=O)CS(C)=O + hydrogen atom, [H]	384
C-C	methyl radical, [CH3] + CS(=O)CC(=O)SC[C]=O	359
C-C	CC(=O)CS[C]=O + [CH2]S(C)=O	350
C-C	acetyl radical, C[C]=O + [CH2]SC(=O)CS(C)=O	328
C-S	CC(=O)C[S] + CS(=O)C[C]=O	326
C-S	[CH2]C(C)=O + CS(=O)CC(=O)[S]	298
C-S	CC(=O)CSC(=O)C[S]=O + methyl radical, [CH3]	236
C-S	[CH2]C(=O)SCC(C)=O + C[S]=O	203

## CC(=O)CSC(=O)C[N+](=O)[O-]

bond	radicals formed	enthalpy of homolysis (kJ/mol)
C-H	CC(=O)CSC(=O)[CH][N+](=O)[O-] + hydrogen atom, [H]	410
C-H	[CH2]C(=O)CSC(=O)C[N+](=O)[O-] + hydrogen atom, [H]	404
C-H	CC(=O)[CH]SC(=O)C[N+](=O)[O-] + hydrogen atom, [H]	369
C-C	methyl radical, [CH3] + O=[C]CSC(=O)C[N+](=O)[O-]	358
C-C	CC(=O)CS[C]=O + [CH2][N+](=O)[O-]	328
C-C	acetyl radical, C[C]=O + [CH2]SC(=O)C[N+](=O)[O-]	325
C-S	CC(=O)C[S] + O=[C]C[N+](=O)[O-]	318
C-S	[CH2]C(C)=O + O=C([S])C[N+](=O)[O-]	298
C-N	[CH2]C(=O)SCC(C)=O + O=[N+][O-]	209

## CC(=O)NCSC(=O)CB(O)O

bond	radicals formed	enthalpy of homolysis (kJ/mol)
B-O	CC(=O)NCSC(=O)C[B]O + hydroxyl radical, [OH]	629
O-H	CC(=O)NCSC(=O)CB([O])O + hydrogen atom, [H]	487
N-H	CC(=O)[N]CSC(=O)CB(O)O + hydrogen atom, [H]	462
C-B	[CH2]C(=O)SCNC(C)=O + O[B]O	432
C-H	[CH2]C(=O)NCSC(=O)CB(O)O + hydrogen atom, [H]	411
C-N	acetyl radical, C[C]=O + [NH]CSC(=O)CB(O)O	409
C-H	CC(=O)NCSC(=O)[CH]B(O)O + hydrogen atom, [H]	387
C-H	CC(=O)N[CH]SC(=O)CB(O)O + hydrogen atom, [H]	385
C-N	CC([NH])=O + [CH2]SC(=O)CB(O)O	382
C-C	methyl radical, [CH3] + O=[C]NCSC(=O)CB(O)O	375
C-C	CC(=O)NCS[C]=O + [CH2]B(O)O	356
C-S	CC(=O)NC[S] + O=[C]CB(O)O	331
C-S	[CH2]NC(C)=O + O=C([S])CB(O)O	305

## CC(=O)NCSC(=O)CC1CO1

bond	radicals formed	enthalpy of homolysis (kJ/mol)
N-H	CC(=O)[N]CSC(=O)CC1CO1 + hydrogen atom, [H]	463
C-H	CC(=O)NCSC(=O)CC1[CH]O1 + hydrogen atom, [H]	436
C-H	CC(=O)NCSC(=O)C[C]1CO1 + hydrogen atom, [H]	434
C-H	[CH2]C(=O)NCSC(=O)CC1CO1 + hydrogen atom, [H]	411
C-N	acetyl radical, C[C]=O + [NH]CSC(=O)CC1CO1	409
C-H	CC(=O)N[CH]SC(=O)CC1CO1 + hydrogen atom, [H]	386
C-N	CC([NH])=O + [CH2]SC(=O)CC1CO1	382
C-H	CC(=O)NCSC(=O)[CH]C1CO1 + hydrogen atom, [H]	381
C-C	[CH2]C(=O)SCNC(C)=O + [CH]1CO1	377
C-C	methyl radical, [CH3] + O=[C]NCSC(=O)CC1CO1	374
C-C	CC(=O)NCS[C]=O + [CH2]C1CO1	341
C-S	CC(=O)NC[S] + O=[C]CC1CO1	327
C-S	[CH2]NC(C)=O + O=C([S])CC1CO1	306

## CC(=O)NCSC(=O)C[N+](=O)[O-]

bond	radicals formed	enthalpy of homolysis (kJ/mol)
N-H	CC(=O)[N]CSC(=O)C[N+](=O)[O-] + hydrogen atom, [H]	466
C-N	acetyl radical, C[C]=O + [NH]CSC(=O)C[N+](=O)[O-]	412
C-H	[CH2]C(=O)NCSC(=O)C[N+](=O)[O-] + hydrogen atom, [H]	412
C-H	CC(=O)NCSC(=O)[CH][N+](=O)[O-] + hydrogen atom, [H]	409
C-H	CC(=O)N[CH]SC(=O)C[N+](=O)[O-] + hydrogen atom, [H]	390
C-N	CC([NH])=O + [CH2]SC(=O)C[N+](=O)[O-]	386
C-C	methyl radical, [CH3] + O=[C]NCSC(=O)C[N+](=O)[O-]	378
C-C	CC(=O)NCS[C]=O + [CH2][N+](=O)[O-]	330
C-S	CC(=O)NC[S] + O=[C]C[N+](=O)[O-]	326
C-S	[CH2]NC(C)=O + O=C([S])C[N+](=O)[O-]	306
C-N	[CH2]C(=O)SCNC(C)=O + O=[N+][O-]	209

## CC(=O)NCSC(=O)Cc1ccc(Cl)cc1

bond	radicals formed	enthalpy of homolysis (kJ/mol)
C-H	CC(=O)NCSC(=O)Cc1c[c]c(Cl)cc1 + hydrogen atom, [H]	479
C-H	CC(=O)NCSC(=O)Cc1[c]cc(Cl)cc1 + hydrogen atom, [H]	475
N-H	CC(=O)[N]CSC(=O)Cc1ccc(Cl)cc1 + hydrogen atom, [H]	459
C-H	[CH2]C(=O)NCSC(=O)Cc1ccc(Cl)cc1 + hydrogen atom, [H]	412
C-C	[CH2]C(=O)SCNC(C)=O + Clc1cc[c]cc1	411
C-N	acetyl radical, C[C]=O + [NH]CSC(=O)Cc1ccc(Cl)cc1	411
C-Cl	CC(=O)NCSC(=O)Cc1cc[c]cc1 + chlorine atom, [Cl]	406
C-H	CC(=O)N[CH]SC(=O)Cc1ccc(Cl)cc1 + hydrogen atom, [H]	386
C-N	CC([NH])=O + [CH2]SC(=O)Cc1ccc(Cl)cc1	384
C-C	methyl radical, [CH3] + O=[C]NCSC(=O)Cc1ccc(Cl)cc1	376
C-H	CC(=O)NCSC(=O)[CH]c1ccc(Cl)cc1 + hydrogen atom, [H]	349
C-S	CC(=O)NC[S] + O=[C]Cc1ccc(Cl)cc1	330
C-S	[CH2]NC(C)=O + O=C([S])Cc1ccc(Cl)cc1	308
C-C	CC(=O)NCS[C]=O + [CH2]c1ccc(Cl)cc1	302